# Conformers of N#CCOC(=O)/C=C/OC(F)(F)F (computed, isolated molecules, atoms numbered as in the SMILES, hydrogens last, ±0.1 kcal/mol)

conformer,shape,ΔE (kcal/mol)
1,C2-C3-O4-C5 -79°; C3-O4-C5-O6 -1°; O4-C5-C7-C8 179°; C7-C8-O9-C10 179°; C8-O9-C10-F11 180°,0.00
2,C2-C3-O4-C5 -180°; C3-O4-C5-O6 0°; O4-C5-C7-C8 -180°; C7-C8-O9-C10 180°; C8-O9-C10-F11 180°,0.05
3,C2-C3-O4-C5 180°; C3-O4-C5-O6 0°; O4-C5-C7-C8 0°; C7-C8-O9-C10 -179°; C8-O9-C10-F11 60°,0.45
4,C2-C3-O4-C5 -81°; C3-O4-C5-O6 -2°; O4-C5-C7-C8 -4°; C7-C8-O9-C10 -179°; C8-O9-C10-F11 -60°,0.61
5,C2-C3-O4-C5 -180°; C3-O4-C5-O6 0°; O4-C5-C7-C8 -180°; C7-C8-O9-C10 0°; C8-O9-C10-F11 61°,1.03